Computed positions (Å), a relaxed molecule. Atoms in the order of the SMILES, hydrogens last

O1: at (-0.391, 2.294, -1.394)
P2: at (-1.378, 1.311, -0.956)
O3: at (-1.911, 1.555, 0.523)
O4: at (-2.710, 1.225, -1.809)
C5: at (-0.858, -0.406, -0.983)
C6: at (0.294, -0.645, -0.048)
C7: at (1.560, -0.132, -0.317)
C8: at (2.586, -0.370, 0.588)
N9: at (2.439, -1.065, 1.720)
C10: at (1.220, -1.546, 1.971)
C11: at (0.128, -1.365, 1.130)
H12: at (-1.314, 2.132, 1.008)
H13: at (-2.959, 2.079, -2.175)
H14: at (-1.715, -1.025, -0.718)
H15: at (-0.582, -0.629, -2.015)
H16: at (1.739, 0.457, -1.205)
H17: at (3.578, 0.018, 0.396)
H18: at (1.110, -2.105, 2.891)
H19: at (-0.835, -1.781, 1.393)

Bonds of each atom but hydrogen, with their lengths:
O1: P2 1.460
P2: O1 1.460, O3 1.591, O4 1.584, C5 1.794
O3: P2 1.591, H12 0.962
O4: P2 1.584, H13 0.962
C5: P2 1.794, C6 1.503, H14 1.090, H15 1.091
C6: C5 1.503, C7 1.392, C11 1.391
C7: C6 1.392, C8 1.389, H16 1.081
C8: C7 1.389, N9 1.336, H17 1.082
N9: C8 1.336, C10 1.334
C10: N9 1.334, C11 1.390, H18 1.082
C11: C6 1.391, C10 1.390, H19 1.081

Double bond: O1=P2
Aromatic bonds: C6:C7, C6:C11, C7:C8, C8:N9, N9:C10, C10:C11

SMILES: O=P(O)(O)Cc1ccncc1